# Vibrations of CC(=O)[C@]12CC[C@@]1(S[C@@H]1CCOC1)CC2, C12H18O2S, calculated (isolated molecules, harmonic)

Frequencies (harmonic, cm-1): 31, 45, 56, 81, 87, 104, 129, 190, 213, 238, 253, 269, 272, 346, 371, 384, 409, 468, 496, 534, 594, 624, 645, 688, 745, 770, 800, 845, 854, 878, 928, 942, 943, 952, 956, 969, 977, 984, 1012, 1017, 1051, 1065, 1087, 1099, 1138, 1147, 1166, 1204, 1217, 1222, 1226, 1240, 1244, 1261, 1270, 1275, 1281, 1288, 1298, 1308, 1332, 1349, 1364, 1397, 1397, 1472, 1476, 1480, 1485, 1492, 1500, 1503, 1512, 1532, 1740, 2989, 3020, 3036, 3063, 3064, 3065, 3069, 3075, 3087, 3108, 3114, 3116, 3122, 3132, 3133, 3140, 3152, 3158
Zero-point energy: 7.678 eV
Entropy at 298.15 K (vibrations below 60 cm^-1 counted as 60): 517.8 J/(mol K)
Rotational constants (GHz): 0.882, 0.409, 0.354